Interaction energies (calculated, gas phase, molecules kept rigid in the shapes that they have in contact, zero with the same shapes far apart, from a machine-learned potential, ±0.4 kJ/mol):

C#CC=S and benzonitrile, N#Cc1ccccc1, S···C:

distance (Å): interaction energy (kJ/mol)
3.22: -11
3.42: -16
3.62: -17
3.82: -17
4.02: -15
4.32: -12
4.62: -9
5.12: -6
5.62: -4
6.62: -2
7.62: -1
9.62: 0

N=C=NCBr and acetylene, C#C, Br···C:

3.68: -10
3.88: -13
4.08: -14
4.28: -14
4.48: -12
4.78: -10
5.08: -8
5.58: -5
6.08: -3
7.08: -1
8.08: 0
10.08: 0